**Computed conformers (gas phase, atoms numbered as in the SMILES, hydrogens last, ±0.4 kJ/mol)**

C=C[C@@]1([C@@H](Br)NP(C)C)OCC[C@]2(C)[C@@H](C)CCC[C@@H]21

{"conformer": "1", "shape": "C1-C2-C3-C4 -89°; C2-C3-C4-Br5 -68°; C3-C4-N6-P7 158°; C4-N6-P7-C8 -151°; C2 on C3 axial; C4 on C3 equatorial; C14 on C13 axial; C15 on C13 equatorial; C19 on C20 axial; C12 on C13 axial; C14 on C13 equatorial; C16 on C15 axial; C3 on C20 equatorial", "relative_energy_kj_per_mol": 0.0}
{"conformer": "2", "shape": "C1-C2-C3-C4 -86°; C2-C3-C4-Br5 -56°; C3-C4-N6-P7 160°; C4-N6-P7-C8 -153°", "relative_energy_kj_per_mol": 27.5}
{"conformer": "3", "shape": "C1-C2-C3-C4 84°; C2-C3-C4-Br5 -69°; C3-C4-N6-P7 141°; C4-N6-P7-C8 46°", "relative_energy_kj_per_mol": 31.0}
{"conformer": "4", "shape": "C1-C2-C3-C4 76°; C2-C3-C4-Br5 39°; C3-C4-N6-P7 160°; C4-N6-P7-C8 58°; C2 on C3 axial; C4 on C3 equatorial; C14 on C13 axial; C15 on C13 equatorial; C19 on C20 axial; C12 on C13 axial; C14 on C13 equatorial; C16 on C15 axial; C3 on C20 equatorial", "relative_energy_kj_per_mol": 34.9}
{"conformer": "5", "shape": "C1-C2-C3-C4 -99°; C2-C3-C4-Br5 28°; C3-C4-N6-P7 160°; C4-N6-P7-C8 75°; C2 on C3 axial; C4 on C3 equatorial; C14 on C13 axial; C15 on C13 equatorial; C19 on C20 axial; C12 on C13 axial; C14 on C13 equatorial; C16 on C15 axial; C3 on C20 equatorial; hydrogen bond N6-H···O10 2.03 Å", "relative_energy_kj_per_mol": 37.3}

C=C[C@@]1([C@@H](Br)NP(C)C)OCC[C@]2(C)[C@H](C)CCC[C@H]21

{"conformer": "1", "shape": "C1-C2-C3-C4 -98°; C2-C3-C4-Br5 57°; C3-C4-N6-P7 158°; C4-N6-P7-C8 103°; C2 on C3 axial; C4 on C3 equatorial; C14 on C13 axial; C15 on C13 equatorial; C19 on C20 equatorial; C12 on C13 equatorial; C14 on C13 axial; C16 on C15 axial; C3 on C20 equatorial", "relative_energy_kj_per_mol": 0.0}
{"conformer": "2", "shape": "C1-C2-C3-C4 -116°; C2-C3-C4-Br5 -66°; C3-C4-N6-P7 164°; C4-N6-P7-C8 104°", "relative_energy_kj_per_mol": 10.6}
{"conformer": "3", "shape": "C1-C2-C3-C4 -101°; C2-C3-C4-Br5 -175°; C3-C4-N6-P7 141°; C4-N6-P7-C8 44°", "relative_energy_kj_per_mol": 24.0}
{"conformer": "4", "shape": "C1-C2-C3-C4 48°; C2-C3-C4-Br5 54°; C3-C4-N6-P7 159°; C4-N6-P7-C8 -156°", "relative_energy_kj_per_mol": 25.2}
{"conformer": "5", "shape": "C1-C2-C3-C4 -89°; C2-C3-C4-Br5 -174°; C3-C4-N6-P7 151°; C4-N6-P7-C8 104°", "relative_energy_kj_per_mol": 33.3}

COC(CF)(OC)C(F)(F)F

{"conformer": "1", "shape": "C1-O2-C3-C4 180°; O2-C3-C4-F5 165°; O2-C3-O6-C7 -65°; O2-C3-C8-F9 -72°", "relative_energy_kj_per_mol": 0.0}
{"conformer": "2", "shape": "C1-O2-C3-C4 60°; O2-C3-C4-F5 -74°; O2-C3-O6-C7 -52°; O2-C3-C8-F9 50°", "relative_energy_kj_per_mol": 4.3}
{"conformer": "3", "shape": "C1-O2-C3-C4 177°; O2-C3-C4-F5 -172°; O2-C3-O6-C7 -167°; O2-C3-C8-F9 76°", "relative_energy_kj_per_mol": 14.3}
{"conformer": "4", "shape": "C1-O2-C3-C4 155°; O2-C3-C4-F5 -68°; O2-C3-O6-C7 35°; O2-C3-C8-F9 168°", "relative_energy_kj_per_mol": 17.8}
{"conformer": "5", "shape": "C1-O2-C3-C4 -57°; O2-C3-C4-F5 -52°; O2-C3-O6-C7 164°; O2-C3-C8-F9 -71°", "relative_energy_kj_per_mol": 20.8}

19
COC(CF)(OC)C(F)(F)F conformer 1, 0.0 kJ/mol
C -1.142 0.974 1.551
O -0.130 1.094 0.551
C -0.034 0.060 -0.379
C 1.124 0.522 -1.268
F 1.592 -0.510 -2.047
O 0.147 -1.191 0.187
C 1.372 -1.355 0.894
C -1.327 -0.083 -1.211
F -2.329 -0.597 -0.499
F -1.138 -0.861 -2.269
F -1.719 1.117 -1.651
H -0.849 1.651 2.347
H -2.114 1.269 1.160
H -1.195 -0.045 1.930
H 1.927 0.869 -0.622
H 0.798 1.335 -1.911
H 1.528 -0.539 1.598
H 2.212 -1.421 0.204
H 1.278 -2.290 1.436

19
COC(CF)(OC)C(F)(F)F conformer 2, 4.3 kJ/mol
C 0.369 1.792 1.069
O 0.160 0.382 1.128
C 0.269 -0.294 -0.082
C 1.635 -0.161 -0.759
F 1.777 1.093 -1.308
O -0.664 0.098 -1.032
C -2.033 0.086 -0.628
C 0.094 -1.779 0.316
F -0.974 -1.978 1.079
F -0.037 -2.539 -0.774
F 1.163 -2.218 0.987
H 1.426 2.028 0.965
H -0.003 2.181 2.011
H -0.180 2.233 0.239
H 2.422 -0.310 -0.023
H 1.719 -0.894 -1.560
H -2.445 -0.921 -0.679
H -2.146 0.474 0.382
H -2.552 0.727 -1.332

19
COC(CF)(OC)C(F)(F)F conformer 3, 14.3 kJ/mol
C -1.751 0.306 1.563
O -0.861 -0.719 1.122
C 0.037 -0.397 0.119
C 0.842 -1.690 -0.014
F 1.924 -1.539 -0.855
O 0.808 0.680 0.552
C 1.628 1.393 -0.376
C -0.725 -0.078 -1.196
F -1.296 1.129 -1.156
F 0.076 -0.106 -2.263
F -1.688 -0.976 -1.398
H -1.221 1.245 1.703
H -2.142 -0.041 2.513
H -2.571 0.440 0.860
H 1.204 -1.932 0.982
H 0.211 -2.490 -0.395
H 2.301 0.731 -0.911
H 1.024 1.959 -1.083
H 2.201 2.084 0.234

19
COC(CF)(OC)C(F)(F)F conformer 4, 17.8 kJ/mol
C -0.444 -1.160 -1.576
O -0.289 0.194 -1.148
C 0.282 0.504 0.075
C 0.845 1.913 -0.058
F 1.911 1.941 -0.926
O -0.630 0.634 1.133
C -1.767 -0.218 1.145
C 1.385 -0.489 0.517
F 2.056 0.007 1.553
F 2.259 -0.745 -0.452
F 0.862 -1.660 0.907
H -0.973 -1.767 -0.846
H -1.032 -1.096 -2.486
H 0.519 -1.612 -1.801
H 0.045 2.533 -0.454
H 1.169 2.274 0.914
H -1.492 -1.254 1.341
H -2.317 -0.145 0.208
H -2.391 0.145 1.954